Calculated conformers (gas phase, atoms numbered as in the SMILES, hydrogens last, machine-learned potential, ±0.4 kJ/mol)

C#C[C@H](N)Oc1nc(/N=N/c2ccccc2)no1:

| conformer | shape | energy above the lowest (kJ/mol) |
| --- | --- | --- |
| 1 | C2-C3-N4-H21 -55°; C2-C3-O5-C6 -169°; C3-O5-C6-N7 -3°; N7-C8-N9-N10 -3°; N9-N10-C11-C12 179° | 0.0 |
| 2 | C2-C3-N4-H21 176°; C2-C3-O5-C6 66°; C3-O5-C6-N7 10°; N7-C8-N9-N10 2°; N9-N10-C11-C12 180° | 5.1 |
| 3 | C2-C3-N4-H21 121°; C2-C3-O5-C6 -78°; C3-O5-C6-N7 -6°; N7-C8-N9-N10 -1°; N9-N10-C11-C12 -180° | 18.9 |

C#C[C@H](N)c1ccc(NC(C)=O)cc1:

| conformer | shape | energy above the lowest (kJ/mol) |
| --- | --- | --- |
| 1 | C2-C3-N4-H17 -62°; C2-C3-C5-C6 -6°; C7-C8-N9-C10 -1°; C8-N9-C10-C11 177° | 0.0 |
| 2 | C2-C3-N4-H17 54°; C2-C3-C5-C6 -8°; C7-C8-N9-C10 -176°; C8-N9-C10-C11 179° | 0.5 |
| 3 | C2-C3-N4-H17 -62°; C2-C3-C5-C6 -9°; C7-C8-N9-C10 178°; C8-N9-C10-C11 -176° | 0.6 |
| 4 | C2-C3-N4-H17 -176°; C2-C3-C5-C6 37°; C7-C8-N9-C10 177°; C8-N9-C10-C11 -177° | 5.1 |
| 5 | C2-C3-N4-H17 -175°; C2-C3-C5-C6 -141°; C7-C8-N9-C10 2°; C8-N9-C10-C11 177° | 5.3 |

C#C[C@H](/N=N/c1ccc[nH]1)O[C@@]1(F)CCCCN1:

| conformer | shape | energy above the lowest (kJ/mol) |
| --- | --- | --- |
| 1 | C2-C3-N4-N5 -138°; N4-N5-C6-C7 179°; C2-C3-O11-C12 -134°; C3-O11-C12-F13 66°; O11 on C12 equatorial; F13 on C12 axial; hydrogen bond N18-H···N5 2.28 Å | 0.0 |
| 2 | C2-C3-N4-N5 -115°; N4-N5-C6-C7 179°; C2-C3-O11-C12 -125°; C3-O11-C12-F13 60°; O11 on C12 axial; F13 on C12 equatorial | 5.9 |
| 3 | C2-C3-N4-N5 91°; N4-N5-C6-C7 3°; C2-C3-O11-C12 -153°; C3-O11-C12-F13 66°; O11 on C12 equatorial; F13 on C12 axial | 10.4 |
| 4 | C2-C3-N4-N5 -133°; N4-N5-C6-C7 4°; C2-C3-O11-C12 -135°; C3-O11-C12-F13 66°; O11 on C12 equatorial; F13 on C12 axial | 12.7 |

C#C[C@H](NC(C)=O)OC(=O)NN(C)c1nnsn1:

| conformer | shape | energy above the lowest (kJ/mol) |
| --- | --- | --- |
| 1 | C2-C3-N4-C5 141°; C3-N4-C5-C6 177°; C2-C3-O8-C9 66°; C3-O8-C9-O10 6°; O8-C9-N11-N12 168° | 0.0 |
| 2 | C2-C3-N4-C5 165°; C3-N4-C5-C6 -13°; C2-C3-O8-C9 -101°; C3-O8-C9-O10 1°; O8-C9-N11-N12 163° | 5.6 |
| 3 | C2-C3-N4-C5 165°; C3-N4-C5-C6 -23°; C2-C3-O8-C9 -106°; C3-O8-C9-O10 5°; O8-C9-N11-N12 20° | 6.1 |
| 4 | C2-C3-N4-C5 155°; C3-N4-C5-C6 177°; C2-C3-O8-C9 -84°; C3-O8-C9-O10 2°; O8-C9-N11-N12 -164° | 6.7 |